Computed conformers (gas phase, atoms numbered as in the SMILES, hydrogens last, ±0.1 kcal/mol)

N#CCC/C(S)=N/O:

conformer	shape	energy above the lowest (kcal/mol)
1	C2-C3-C4-C5 178°; C3-C4-C5-S6 -75°; C4-C5-S6-H13 176°; C5-N7-O8-H14 -179°	0.00
2	C2-C3-C4-C5 180°; C3-C4-C5-S6 -179°; C4-C5-S6-H13 0°; C5-N7-O8-H14 -180°	0.32
3	C2-C3-C4-C5 -61°; C3-C4-C5-S6 -67°; C4-C5-S6-H13 174°; C5-N7-O8-H14 177°	0.41
4	C2-C3-C4-C5 177°; C3-C4-C5-S6 -75°; C4-C5-S6-H13 -6°; C5-N7-O8-H14 -177°	1.09
5	C2-C3-C4-C5 -76°; C3-C4-C5-S6 74°; C4-C5-S6-H13 -1°; C5-N7-O8-H14 179°	1.11

N#CCC/C(S)=N\O:

conformer	shape	energy above the lowest (kcal/mol)
1	C2-C3-C4-C5 179°; C3-C4-C5-S6 -100°; C4-C5-S6-H13 175°; C5-N7-O8-H14 177°	0.00
2	C2-C3-C4-C5 -65°; C3-C4-C5-S6 107°; C4-C5-S6-H13 -179°; C5-N7-O8-H14 -178°	0.63
3	C2-C3-C4-C5 179°; C3-C4-C5-S6 -90°; C4-C5-S6-H13 -32°; C5-N7-O8-H14 177°	1.26
4	C2-C3-C4-C5 -61°; C3-C4-C5-S6 -76°; C4-C5-S6-H13 171°; C5-N7-O8-H14 -175°	1.45

C=C[C@H](O/C=C/NC(C)=O)C(F)(F)F:

conformer	shape	energy above the lowest (kcal/mol)
1	C1-C2-C3-O4 -130°; C2-C3-O4-C5 78°; C3-O4-C5-C6 -1°; C5-C6-N7-C8 179°; C6-N7-C8-C9 178°	0.00
2	C1-C2-C3-O4 -122°; C2-C3-O4-C5 72°; C3-O4-C5-C6 -164°; C5-C6-N7-C8 -3°; C6-N7-C8-C9 -180°	0.57
3	C1-C2-C3-O4 -6°; C2-C3-O4-C5 145°; C3-O4-C5-C6 153°; C5-C6-N7-C8 0°; C6-N7-C8-C9 -178°	0.67
4	C1-C2-C3-O4 -124°; C2-C3-O4-C5 70°; C3-O4-C5-C6 137°; C5-C6-N7-C8 177°; C6-N7-C8-C9 177°	1.37
5	C1-C2-C3-O4 -5°; C2-C3-O4-C5 143°; C3-O4-C5-C6 -136°; C5-C6-N7-C8 -178°; C6-N7-C8-C9 -178°	1.38

C=C[C@H](O/C=C\NC(C)=O)C(F)(F)F:

conformer	shape	energy above the lowest (kcal/mol)
1	C1-C2-C3-O4 -124°; C2-C3-O4-C5 72°; C3-O4-C5-C6 160°; C5-C6-N7-C8 179°; C6-N7-C8-C9 178°	0.00
2	C1-C2-C3-O4 0°; C2-C3-O4-C5 81°; C3-O4-C5-C6 -166°; C5-C6-N7-C8 -179°; C6-N7-C8-C9 177°	0.02
3	C1-C2-C3-O4 3°; C2-C3-O4-C5 83°; C3-O4-C5-C6 162°; C5-C6-N7-C8 180°; C6-N7-C8-C9 178°	0.09
4	C1-C2-C3-O4 6°; C2-C3-O4-C5 84°; C3-O4-C5-C6 147°; C5-C6-N7-C8 -179°; C6-N7-C8-C9 177°	0.24
5	C1-C2-C3-O4 -129°; C2-C3-O4-C5 151°; C3-O4-C5-C6 156°; C5-C6-N7-C8 -179°; C6-N7-C8-C9 178°	0.76